Tautomeric equilibria (computed, gas phase, 298.15 K, ±1.2 kJ/mol)

| tautomer A | tautomer B | ΔH (A to B) (kJ/mol) | ΔG (A to B) (kJ/mol) | B at equilibrium (%) |
| --- | --- | --- | --- | --- |
| OB(O)CC=S | OB(O)C=CS | -3.1 | -4.8 | 87 |
| OC(=S)CCl | OC(S)=CCl | 38.1 | 37.6 | <1 |
| OC(=S)CCl | O=C(S)CCl | -20.7 | -21.9 | >99 |
| OC(=S)Cc1ccccc1 | OC(S)=Cc1ccccc1 | 42.6 | 41.0 | <1 |
| OC(=S)Cc1ccccc1 | O=C(S)Cc1ccccc1 | -17.2 | -18.8 | >99 |